Bonds broken and formed (computed, isolated molecules, 298.15 K, bond dissociation enthalpies in kcal/mol, machine-learned potential, ±0.5 kcal/mol):

CC(=O)CC1OCOO1 + Cl -> CC(=O)Cl + CC1OCOO1; broken C-C in CC(=O)CC1OCOO1 84.2, Cl-H in Cl 103.0; formed C-Cl in CC(=O)Cl 84.2, C-H in CC1OCOO1 103.9; ΔH 187.2 - 188.1 = -0.9 kcal/mol

N#CCC(=C=O)C=O + N -> NC=O + N#CCC=C=O; broken C-C in N#CCC(=C=O)C=O 92.1, N-H in N 107.2; formed C-N in NC=O 99.4, C-H in N#CCC=C=O 103.7; ΔH 199.3 - 203.1 = -3.8 kcal/mol

C=CC1CCSC1 + C -> CC1CCSC1 + C=C; broken C-C in C=CC1CCSC1 99.0, C-H in C 104.7; formed C-C in CC1CCSC1 88.3, C-H in C=C 110.5; ΔH 203.7 - 198.8 = 4.9 kcal/mol